# Heats of reaction, computed (isolated molecules, 298.15 K, from a machine-learned potential, ±0.6 kcal/mol)

| reaction | type | heat of reaction (kcal/mol) |
| --- | --- | --- |
| C=Cc1cccc(C(=O)CC(=O)CCl)c1 + Cl -> C=Cc1cccc(C(=O)CC(C)=O)c1 + ClCl | reverse of the chlorination of a saturated carbon | 24.7 |
| C=Cc1cccc(C(=O)C(Cl)C(C)=O)c1 + Cl -> C=Cc1cccc(C(=O)CC(C)=O)c1 + ClCl | reverse of the chlorination of a saturated carbon | 23.9 |
| C=Cc1cccc(C(CC(C)=O)=NC)c1 + O -> C=Cc1cccc(C(=O)CC(C)=O)c1 + CN | reverse of the imine formation with methylamine | -0.1 |
| C=Cc1cccc(C(=O)CC(C)(O)O)c1 -> C=Cc1cccc(C(=O)CC(C)=O)c1 + O | reverse of the hydration of the carbonyl group | 7.1 |
| CC(=O)CC(=O)c1cccc(C(C)O)c1 -> C=Cc1cccc(C(=O)CC(C)=O)c1 + O | reverse of the addition of water to the C=C bond | 9.5 |
| C=C + CC(=O)CC(=O)c1cccc(C)c1 -> C=Cc1cccc(C(=O)CC(C)=O)c1 + C | reverse of the exchange of groups with methane | -7.1 |
| CC(=O)CC(=O)c1cccc(C2CC=CCC2)c1 -> C=Cc1cccc(C(=O)CC(C)=O)c1 + C=CC=C | reverse of the Diels-Alder reaction with 1,3-butadiene | 37.2 |
| CC(=O)CC(=O)c1cccc(CCO)c1 -> C=Cc1cccc(C(=O)CC(C)=O)c1 + O | reverse of the addition of water to the C=C bond | 7.3 |
| Nc1ncc([N+](=O)[O-])cc1-c1ccccc1 + O -> Nc1ncccc1-c1ccccc1 + O[N+](=O)[O-] | reverse of the nitration of the aromatic ring with nitric acid | 30.8 |
| Nc1nc([N+](=O)[O-])ccc1-c1ccccc1 + O -> Nc1ncccc1-c1ccccc1 + O[N+](=O)[O-] | reverse of the nitration of the aromatic ring with nitric acid | 29.9 |
| Nc1ncccc1-c1ccccc1Cl + Cl -> Nc1ncccc1-c1ccccc1 + ClCl | reverse of the chlorination of the aromatic ring | 28.5 |
| Nc1ncccc1-c1cccc(Cl)c1 + Cl -> Nc1ncccc1-c1ccccc1 + ClCl | reverse of the chlorination of the aromatic ring | 29.3 |
| FC(F)(F)c1ccnc(C2CC2Cl)c1 + Cl -> FC(F)(F)c1ccnc(C2CC2)c1 + ClCl | reverse of the chlorination of a saturated carbon | 25.5 |
| CCCc1cc(C(F)(F)F)ccn1 -> FC(F)(F)c1ccnc(C2CC2)c1 + [H][H] | reverse of the opening of the three-membered ring with hydrogen | 34.1 |
| O=[N+]([O-])c1cnc(C2CC2)cc1C(F)(F)F + O -> FC(F)(F)c1ccnc(C2CC2)c1 + O[N+](=O)[O-] | reverse of the nitration of the aromatic ring with nitric acid | 21.2 |
| FC(F)(F)c1ccnc(C2CC2)c1Cl + Cl -> FC(F)(F)c1ccnc(C2CC2)c1 + ClCl | reverse of the chlorination of the aromatic ring | 24.9 |
| FC(F)(F)c1cc(Cl)nc(C2CC2)c1 + Cl -> FC(F)(F)c1ccnc(C2CC2)c1 + ClCl | reverse of the chlorination of the aromatic ring | 30.4 |
| Cc1ccnc(C2CC2)c1 + FC(F)F -> FC(F)(F)c1ccnc(C2CC2)c1 + C | reverse of the exchange of groups with methane | -5.2 |
| O=[N+]([O-])c1c(C(F)(F)F)ccnc1C1CC1 + O -> FC(F)(F)c1ccnc(C2CC2)c1 + O[N+](=O)[O-] | reverse of the nitration of the aromatic ring with nitric acid | 20.0 |
| CC(C)c1cc(C(F)(F)F)ccn1 -> FC(F)(F)c1ccnc(C2CC2)c1 + [H][H] | reverse of the opening of the three-membered ring with hydrogen | 35.5 |
| CC(CC1CO1)=NO + FC(F)F -> ON=C(CC1CO1)C(F)(F)F + C | reverse of the exchange of groups with methane | 0.1 |
| OCC(O)CC(=NO)C(F)(F)F -> ON=C(CC1CO1)C(F)(F)F + O | reverse of the opening of the epoxide with water | 22.4 |
| ONC(CC1CO1)C(F)(F)F -> ON=C(CC1CO1)C(F)(F)F + [H][H] | reverse of the hydrogenation of the C=N bond | 19.0 |
| ON=C(CC1OC1Cl)C(F)(F)F + Cl -> ON=C(CC1CO1)C(F)(F)F + ClCl | reverse of the chlorination of a saturated carbon | 30.2 |
| ON=C(C(Cl)C1CO1)C(F)(F)F + Cl -> ON=C(CC1CO1)C(F)(F)F + ClCl | reverse of the chlorination of a saturated carbon | 23.6 |
| CCC1CO1 + ON=CC(F)(F)F -> ON=C(CC1CO1)C(F)(F)F + C | reverse of the exchange of groups with methane | -7.1 |
| CC(Br)C=CC=CCCO -> C=CC=CC=CCCO + Br | reverse of the addition of hydrogen bromide to the C=C bond | 15.5 |
| C=CC=CCC(Cl)CCO -> C=CC=CC=CCCO + Cl | reverse of the addition of hydrogen chloride to the C=C bond | 10.9 |
| C=CC(Br)C(Br)C=CCCO -> C=CC=CC=CCCO + BrBr | reverse of the addition of bromine to the C=C bond | 19.3 |
| C=CC=CC=CC=C + O -> C=CC=CC=CCCO | reverse of the loss of water | -3.8 |
| CCC=CC=CCCO -> C=CC=CC=CCCO + [H][H] | reverse of the hydrogenation of the C=C bond | 26.5 |
| C=CC1C=CC(CCO)CC1 -> C=CC=CC=CCCO + C=C | reverse of the Diels-Alder reaction with ethylene | 32.7 |
| C=CC=CC=CCC(O)Cl + Cl -> C=CC=CC=CCCO + ClCl | reverse of the chlorination of a saturated carbon | 34.5 |
| C=CCCC=CCCO -> C=CC=CC=CCCO + [H][H] | reverse of the hydrogenation of the C=C bond | 20.3 |
| O=C(O)CC=CCCO -> O=C(O)CC=C=CCO + [H][H] | reverse of the hydrogenation of the C=C bond | 41.6 |
| COC(=O)CC=C=CCO + O -> O=C(O)CC=C=CCO + CO | reverse of the esterification with methanol | 5.4 |
| O=C(O)CC=C(Cl)CCO -> O=C(O)CC=C=CCO + Cl | reverse of the addition of hydrogen chloride to the C=C bond | 27.1 |
| C=C=CCO + CCC(=O)O -> O=C(O)CC=C=CCO + C | reverse of the exchange of groups with methane | -3.5 |
| O=C(O)CC=CC(O)CO -> O=C(O)CC=C=CCO + O | reverse of the addition of water to the C=C bond | 23.6 |
| O=C(O)CC(Br)C=CCO -> O=C(O)CC=C=CCO + Br | reverse of the addition of hydrogen bromide to the C=C bond | 27.3 |
| O=C(O)CC(Cl)C=CCO -> O=C(O)CC=C=CCO + Cl | reverse of the addition of hydrogen chloride to the C=C bond | 24.9 |
| O=C(O)CC=CC(Br)CO -> O=C(O)CC=C=CCO + Br | reverse of the addition of hydrogen bromide to the C=C bond | 30.0 |
| CC(=O)NC1COOC1Cl + Cl -> CC(=O)NC1COOC1 + ClCl | reverse of the chlorination of a saturated carbon | 32.2 |
| O=C(CCl)NC1COOC1 + Cl -> CC(=O)NC1COOC1 + ClCl | reverse of the chlorination of a saturated carbon | 27.3 |
| CC + O=CNC1COOC1 -> CC(=O)NC1COOC1 + C | reverse of the exchange of groups with methane | -9.1 |
| CC(=O)O + NC1COOC1 -> CC(=O)NC1COOC1 + O | reverse of the hydrolysis of the C(=O)-N bond | -4.0 |
| CC=NCC + FC(F)F -> CC=NCC(F)(F)F + C | reverse of the exchange of groups with methane | -7.3 |
| CC=NC(Cl)C(F)(F)F + Cl -> CC=NCC(F)(F)F + ClCl | reverse of the chlorination of a saturated carbon | 27.4 |
| CCNCC(F)(F)F -> CC=NCC(F)(F)F + [H][H] | reverse of the hydrogenation of the C=N bond | 20.3 |
| FC(F)(F)CN=CCCl + Cl -> CC=NCC(F)(F)F + ClCl | reverse of the chlorination of a saturated carbon | 25.4 |
| C=NCC(F)(F)F + CC -> CC=NCC(F)(F)F + C | reverse of the exchange of groups with methane | -9.2 |